**Reaction energies (computed, isolated molecules, 298.15 K, from a machine-learned potential, ±0.8 kcal/mol)**

| reaction | type | heat of reaction (kcal/mol) |
| --- | --- | --- |
| C#CCCc1cccc(Br)c1 + chlorine, ClCl ⇌ C#CCC(Cl)c1cccc(Br)c1 + hydrogen chloride, Cl | chlorination of a saturated carbon | -28.9 |
| C#CCCc1cccc(Br)c1 + methane, C ⇌ ethylacetylene, C#CCC + Cc1cccc(Br)c1 | exchange of groups with methane | 2.7 |
| C#CCCc1cccc(C#C)c1 + chlorine, ClCl ⇌ C#CCCc1cc(C#C)ccc1Cl + hydrogen chloride, Cl | chlorination of the aromatic ring | -29.7 |
| C#CCCc1cccc(C#C)c1 + chlorine, ClCl ⇌ C#Cc1cccc(CC(Cl)C#C)c1 + hydrogen chloride, Cl | chlorination of a saturated carbon | -26.9 |
| C#CCCc1cccc(C(=O)O)c1 + methane, C ⇌ C#CCCc1cccc(C)c1 + formic acid, O=CO | exchange of groups with methane | 10.1 |
| C#CCCc1cccc(C(=O)O)c1 + chlorine, ClCl ⇌ C#CCC(Cl)c1cccc(C(=O)O)c1 + hydrogen chloride, Cl | chlorination of a saturated carbon | -28.9 |
| C#CCCc1cccc(C)c1 + chlorine, ClCl ⇌ C#CC(Cl)Cc1cccc(C)c1 + hydrogen chloride, Cl | chlorination of a saturated carbon | -27.0 |
| C#CCCc1cccc(C)c1 + chlorine, ClCl ⇌ C#CCCc1cc(C)cc(Cl)c1 + hydrogen chloride, Cl | chlorination of the aromatic ring | -29.7 |
| C#CCCc1cccc(C=C)c1 + nitric acid, O[N+](=O)[O-] ⇌ C#CCCc1ccc([N+](=O)[O-])c(C=C)c1 + water, O | nitration of the aromatic ring with nitric acid | -27.3 |
| C#CCCc1cccc(C=C)c1 + hydrogen, [H][H] ⇌ C#CCCc1cccc(CC)c1 | hydrogenation of the C=C bond | -28.2 |
| C#CCCc1cccc(F)c1 + nitric acid, O[N+](=O)[O-] ⇌ C#CCCc1cccc(F)c1[N+](=O)[O-] + water, O | nitration of the aromatic ring with nitric acid | -23.3 |
| C#CCCc1cccc(F)c1 + hydrogen, [H][H] ⇌ C=CCCc1cccc(F)c1 | hydrogenation of the C#C bond to C=C | -40.0 |
| C#CCCc1cccc(N(C)C)c1 + chlorine, ClCl ⇌ C#CCC(Cl)c1cccc(N(C)C)c1 + hydrogen chloride, Cl | chlorination of a saturated carbon | -29.4 |
| C#CCCc1cccc(N(C)C)c1 + chlorine, ClCl ⇌ C#CCCc1cccc(N(C)CCl)c1 + hydrogen chloride, Cl | chlorination of a saturated carbon | -33.4 |
| C#CCCc1cccc(OC)c1 + nitric acid, O[N+](=O)[O-] ⇌ C#CCCc1cc(OC)ccc1[N+](=O)[O-] + water, O | nitration of the aromatic ring with nitric acid | -30.0 |
| C#CCCc1cccc(OC)c1 + hydrogen, [H][H] ⇌ C=CCCc1cccc(OC)c1 | hydrogenation of the C#C bond to C=C | -39.8 |
| C#CCCc1cccc(SC)c1 + nitric acid, O[N+](=O)[O-] ⇌ C#CCCc1cc(SC)ccc1[N+](=O)[O-] + water, O | nitration of the aromatic ring with nitric acid | -29.5 |
| C#CCCc1cccc(SC)c1 + hydrogen peroxide, OO ⇌ C#CCCc1cccc(S(C)=O)c1 + water, O | oxidation of the sulfur atom with hydrogen peroxide | -51.3 |
| C#CCc1cccc(C(=O)OO)c1 + dimethyl sulfide, CSC ⇌ C#CCc1cccc(C(=O)O)c1 + dimethyl sulfoxide, CS(C)=O | oxidation of dimethyl sulfide by the hydroperoxide | -47.5 |
| C#CCc1cccc(C(=O)OO)c1 + methane, C ⇌ acetylene, C#C + CCc1cccc(C(=O)OO)c1 | exchange of groups with methane | 5.8 |
| C#CCc1cccc(C(F)F)c1 + chlorine, ClCl ⇌ C#CCc1cccc(C(F)(F)Cl)c1 + hydrogen chloride, Cl | chlorination of a saturated carbon | -29.8 |
| C#CCc1cccc(C(F)F)c1 + chlorine, ClCl ⇌ C#CCc1cc(Cl)cc(C(F)F)c1 + hydrogen chloride, Cl | chlorination of the aromatic ring | -28.8 |
| C#CCc1cccc(CCN)c1 + methane, C ⇌ acetylene, C#C + CCc1cccc(CCN)c1 | exchange of groups with methane | 5.8 |
| C#CCc1cccc(CCN)c1 + chlorine, ClCl ⇌ C#CCc1cccc(CC(N)Cl)c1 + hydrogen chloride, Cl | chlorination of a saturated carbon | -36.2 |